**Geometry, calculated (gas phase, Å, at the energy minimum)**

21
C8H8BFO3
C 1.9570 -1.6843 -0.2621
H 2.4745 0.5437 2.2434
H 0.7512 1.7885 0.9401
B -2.3302 0.3906 0.3966
H 0.5806 -1.4141 -1.8873
F 3.3871 -1.7777 1.5952
C 1.0975 0.8217 0.5991
C 2.0556 0.1363 1.3355
C -0.4526 1.0203 -1.3508
H -3.0134 0.5770 2.1958
C 2.4655 -1.1063 0.8863
H -2.0042 -1.3284 -0.3797
C -1.8543 1.1381 -0.9006
O -2.3199 -0.9640 0.4529
O -2.7494 1.1286 1.4562
C 0.5646 0.2681 -0.5638
H -0.0687 1.8275 -1.9670
H 2.3063 -2.6579 -0.5713
C 0.9997 -0.9843 -0.9882
H -2.3843 2.0214 -1.2392
O -1.4625 0.2554 -1.9913

Structure: OB(O)[C@@H]1O[C@@H]1c1ccc(F)cc1

21
C8H8BFO3
C -0.9775 0.3620 -1.5283
F 3.3812 0.6131 3.2554
O -3.2579 1.3500 -2.0145
H -4.1173 1.1792 -2.4059
H -2.0937 -1.4801 -2.7792
C 0.2610 -0.5181 1.8488
C 2.4337 0.3135 2.3521
H -1.3200 -1.3255 -0.1522
C 2.7004 0.5274 1.0108
H -0.4122 1.2877 -1.5259
B -2.4251 0.2862 -2.1270
H 3.6591 0.9248 0.7131
H -0.6841 -0.9331 2.1737
C -0.5712 -0.6166 -0.4932
O -0.1648 -0.8044 -1.8414
C 1.7185 0.2149 0.0805
H 1.0710 -0.3651 3.8496
C 1.2318 -0.2055 2.7940
H 1.9050 0.3557 -0.9750
C 0.4923 -0.3040 0.4929
O -2.8304 -0.8621 -2.7283

Structure: OB(O)[C@@H]1O[C@H]1c1ccc(F)cc1

20
C8H10BrN
C -0.9198 -2.0150 -0.7676
C -0.1171 0.2032 0.0373
N 0.8053 -0.2626 0.8893
H -0.9929 3.0884 1.5981
H -1.1276 -2.6224 -1.6480
H -1.1627 -0.1313 -1.7662
H 1.2368 0.1953 -2.3488
H 0.6625 -1.3764 -2.9187
C -0.4941 2.1521 1.3954
Br 0.9225 2.6014 3.8297
C 0.4625 1.6562 2.2653
C -0.3948 -0.6420 -1.1805
C -0.7849 1.4058 0.2616
H -0.1741 -2.5260 -0.1604
H -1.5244 1.7537 -0.4462
C 1.0878 0.4490 1.9784
H 1.8375 0.0486 2.6481
H -1.8359 -1.9304 -0.1836
H 1.6477 -1.2689 -1.4525
C 0.8658 -0.7786 -2.0307

Structure: CC(C)c1ccc(Br)cn1

23
C6H10BN3O3
N 0.3661 0.7573 0.4734
B 1.6319 -0.8990 1.7461
C -0.5561 -1.4339 0.3396
H 1.0694 2.4682 -2.1118
H -1.6494 2.9466 -0.7886
C 0.4094 -0.5484 0.8189
H -0.0000 3.8347 -2.4357
O 1.8636 -2.1911 2.1169
C -0.5979 1.1685 -0.3437
H -0.4995 2.1986 -2.8765
C -0.6146 2.6085 -0.7569
C -1.5128 -0.9099 -0.5363
N -0.6121 -2.7610 0.7796
H 2.1298 0.9230 1.7537
C 0.0287 2.7901 -2.1306
N -1.5360 0.3706 -0.8773
H -2.2634 -1.5525 -0.9736
H -0.0804 3.1917 -0.0093
H 2.6511 -2.2755 2.6591
O 2.4533 0.0978 2.1406
O -1.1226 -3.6216 -0.2325
H -1.8604 -4.0542 0.2037
H 0.3019 -3.1086 1.0413

Structure: CCc1ncc(NO)c(B(O)O)n1